A distorted molecule, calculated positions (Å) and forces (eV/Å, ±0.009). Atoms in the order of the SMILES, hydrogens last

## CS[C@@H](O)CC(=O)CO

Energy above the relaxed shape: 0.52 eV

Positions:
C1 -2.73 0.74 1.47
S2 -1.31 -0.28 1.03
C3 -1.01 0.39 -0.64
O4 -0.80 1.77 -0.65
C5 0.16 -0.39 -1.24
C6 1.44 -0.17 -0.45
O7 1.83 0.94 -0.16
C8 2.22 -1.38 -0.03
O9 3.40 -1.05 0.62
H10 -3.59 0.48 0.87
H11 -2.95 0.55 2.52
H12 -2.47 1.79 1.34
H13 -2.08 0.17 -1.35
H14 0.09 1.93 -0.32
H15 0.33 -0.01 -2.25
H16 -0.07 -1.45 -1.29
H17 2.43 -1.99 -0.92
H18 1.56 -1.98 0.61
H19 3.38 -0.09 0.73

Forces:
C1 0.03 0.02 0.05
S2 -0.08 0.08 -0.17
C3 -2.80 -0.52 -1.73
O4 -0.22 -0.21 -0.08
C5 -0.16 0.00 -0.13
C6 -0.01 0.02 0.03
O7 0.01 0.01 0.01
C8 -0.01 -0.01 -0.04
O9 0.01 0.00 0.01
H10 0.01 -0.02 -0.03
H11 0.00 0.00 -0.01
H12 -0.01 -0.01 0.00
H13 3.18 0.67 2.05
H14 0.05 -0.04 0.00
H15 0.00 -0.01 0.02
H16 -0.01 0.01 0.01
H17 0.00 0.01 0.02
H18 -0.01 0.00 0.01
H19 0.00 0.00 0.00